Relaxed molecules: computed positions (Å); atoms in no particular order

atom x y z
H1 -0.570 -2.500 -1.311
H2 2.546 3.584 1.369
C3 -0.797 0.072 -0.837
H4 0.767 0.489 -2.082
N5 -1.126 -1.016 0.068
H6 -2.691 -1.087 -1.117
H7 0.659 -2.162 -0.085
O8 -1.054 0.198 -3.231
H9 2.316 2.298 2.552
H10 -1.339 -1.467 2.090
C11 1.299 1.070 -0.240
H12 -0.817 -3.055 0.348
H13 -1.254 0.974 -0.415
C14 -1.496 -0.177 -2.180
C15 1.904 1.730 0.568
C16 2.660 2.514 1.542
O17 -2.658 -0.815 -2.056
H18 0.127 -0.536 1.723
C19 -0.415 -2.249 -0.263
C20 -0.930 -0.670 1.473
H21 -1.462 0.252 1.699
N22 0.611 0.282 -1.104
H23 3.720 2.271 1.492

Bonds of each atom but hydrogen, with their lengths:
C3: N5 1.453, H13 1.096, C14 1.534, N22 1.448
N5: C3 1.453, C19 1.461, C20 1.460
O8: C14 1.200
C11: C15 1.206, N22 1.357
C14: C3 1.534, O8 1.200, O17 1.331
C15: C11 1.206, C16 1.461
C16: H2 1.090, H9 1.089, C15 1.461, H23 1.089
O17: H6 0.978, C14 1.331
C19: H1 1.089, N5 1.461, H7 1.092, H12 1.088
C20: N5 1.460, H10 1.088, H18 1.094, H21 1.088
N22: C3 1.448, H4 1.012, C11 1.357

Double bond: O8=C14
Triple bond: C11#C15

SMILES: CC#CN[C@@H](C(=O)O)N(C)C

Atoms in the order of the SMILES: C16, C15, C11, N22, C3, C14, O8, O17, N5, C19, C20

atom x y z
H1 -0.982 -0.588 2.845
C2 3.617 1.015 -1.365
H3 3.106 0.646 0.730
C4 -2.105 -0.598 1.019
F5 -4.458 -0.564 1.031
C6 -0.880 -0.060 -0.979
C7 2.812 0.698 -0.302
F8 -3.496 -2.352 1.741
N9 1.585 0.640 -2.212
F10 -3.460 -0.569 2.942
H11 -2.972 -0.525 -0.943
C12 0.240 -0.096 1.150
N13 2.858 0.970 -2.478
C14 -3.381 -1.016 1.684
Cl15 5.270 1.413 -1.439
C16 1.544 0.472 -0.890
C17 -0.950 -0.444 1.775
H18 1.133 0.024 1.747
H19 -0.844 0.096 -2.047
C20 -2.070 -0.409 -0.360
C21 0.288 0.099 -0.230
H22 3.147 1.154 -3.421

Bonds of each atom but hydrogen, with their lengths:
C2: C7 1.371, N13 1.348, Cl15 1.702
C4: C14 1.498, C17 1.389, C20 1.392
F5: C14 1.338
C6: H19 1.080, C20 1.386, C21 1.397
C7: C2 1.371, H3 1.074, C16 1.416
F8: C14 1.342
N9: N13 1.342, C16 1.333
F10: C14 1.337
C12: C17 1.388, H18 1.081, C21 1.395
N13: C2 1.348, N9 1.342, H22 1.003
C14: C4 1.498, F5 1.338, F8 1.342, F10 1.337
Cl15: C2 1.702
C16: C7 1.416, N9 1.333, C21 1.467
C17: H1 1.080, C4 1.389, C12 1.388
C20: C4 1.392, C6 1.386, H11 1.080
C21: C6 1.397, C12 1.395, C16 1.467

Aromatic bonds: C2:C7, C2:N13, C4:C17, C4:C20, C6:C20, C6:C21, C7:C16, N9:N13, N9:C16, C12:C17, C12:C21

SMILES: FC(F)(F)c1ccc(-c2cc(Cl)[nH]n2)cc1

Atoms in the order of the SMILES: F5, C14, F8, F10, C4, C20, C6, C21, C16, C7, C2, Cl15, N13, N9, C12, C17

atom x y z
H1 1.758 -2.636 -0.712
C2 0.397 3.433 -0.074
H3 -1.762 0.237 -1.088
S4 0.230 -0.991 -1.431
C5 0.481 3.070 2.295
H6 -0.442 -3.612 -2.588
H7 0.849 -4.726 -2.059
H8 -1.809 -1.339 -0.258
C9 -0.132 2.158 -0.264
H10 0.913 -1.921 0.668
C11 -0.165 -4.379 -1.868
C12 0.785 -2.322 -0.335
H13 -0.226 1.146 2.963
C14 -0.354 1.344 0.841
H15 1.118 4.886 1.332
O16 -0.882 0.082 0.789
C17 -0.044 1.800 2.121
C18 0.705 3.897 1.196
H19 0.716 3.416 3.291
H20 0.571 4.061 -0.937
S21 -0.313 -3.739 -0.194
H22 -0.342 1.817 -1.266
C23 -1.200 -0.463 -0.469
H24 -0.851 -5.218 -1.952

Bonds of each atom but hydrogen, with their lengths:
C2: C9 1.393, C18 1.387, H20 1.081
S4: C12 1.811, C23 1.803
C5: C17 1.385, C18 1.394, H19 1.080
C9: C2 1.393, C14 1.390, H22 1.079
C11: H6 1.088, H7 1.089, S21 1.798, H24 1.087
C12: H1 1.090, S4 1.811, H10 1.088, S21 1.798
C14: C9 1.390, O16 1.369, C17 1.394
O16: C14 1.369, C23 1.407
C17: C5 1.385, H13 1.082, C14 1.394
C18: C2 1.387, C5 1.394, H15 1.080
S21: C11 1.798, C12 1.798
C23: H3 1.090, S4 1.803, H8 1.088, O16 1.407

Aromatic bonds: C2:C9, C2:C18, C5:C17, C5:C18, C9:C14, C14:C17

SMILES: CSCSCOc1ccccc1

Atoms in the order of the SMILES: C11, S21, C12, S4, C23, O16, C14, C9, C2, C18, C5, C17

atom x y z
O1 1.501 -1.223 -2.069
C2 -0.811 1.452 -1.640
C3 -1.249 1.585 1.033
C4 1.427 -1.192 0.316
H5 -0.615 1.416 -2.703
C6 -1.446 0.383 -1.014
H7 -2.870 -0.366 1.945
H8 -2.874 -1.333 0.448
H9 -1.741 -0.483 -1.589
O10 -0.723 -1.419 2.811
C11 1.842 -0.665 -1.049
H12 0.810 -3.161 -0.455
C13 -2.269 -0.718 1.110
H14 3.520 0.476 -0.356
N15 -0.398 2.548 -1.000
C16 -1.128 -1.544 1.679
H17 1.005 -0.382 0.912
C18 -0.628 2.599 0.316
C19 -1.673 0.442 0.357
C20 2.683 0.579 -1.046
N21 -0.625 -2.498 0.789
H22 3.044 0.782 -2.051
H23 2.335 -1.513 0.836
H24 -0.294 3.496 0.821
H25 2.075 1.419 -0.707
C26 0.493 -2.359 0.204
H27 -1.392 1.679 2.100

Bonds of each atom but hydrogen, with their lengths:
O1: C11 1.212
C2: H5 1.082, C6 1.392, N15 1.335
C3: C18 1.388, C19 1.394, H27 1.081
C4: C11 1.521, H17 1.091, H23 1.094, C26 1.499
C6: C2 1.392, H9 1.081, C19 1.391
O10: C16 1.209
C11: O1 1.212, C4 1.521, C20 1.502
C13: H7 1.087, H8 1.087, C16 1.519, C19 1.506
N15: C2 1.335, C18 1.337
C16: O10 1.209, C13 1.519, N21 1.398
C18: C3 1.388, N15 1.337, H24 1.082
C19: C3 1.394, C6 1.391, C13 1.506
C20: C11 1.502, H14 1.090, H22 1.087, H25 1.091
N21: C16 1.398, C26 1.269
C26: C4 1.499, H12 1.085, N21 1.269

Double bonds: O1=C11, O10=C16, N21=C26
Aromatic bonds: C2:C6, C2:N15, C3:C18, C3:C19, C6:C19, N15:C18

SMILES: CC(=O)C/C=N\C(=O)Cc1ccncc1

Atoms in the order of the SMILES: C20, C11, O1, C4, C26, N21, C16, O10, C13, C19, C6, C2, N15, C18, C3